## Conformers, calculated (gas phase, atoms numbered as in the SMILES, hydrogens last, machine-learned potential, ±0.004 eV)

### C(/C=C\c1ccccc1)=C/C=C/c1ccco1

{"conformer": "1", "shape": "C10-C1-C2-C3 -173°; C2-C3-C4-C5 39°; C1-C10-C11-C12 -179°; C11-C12-C13-C14 -180°", "delta_e_ev": 0.000}
{"conformer": "2", "shape": "C10-C1-C2-C3 173°; C2-C3-C4-C5 143°; C1-C10-C11-C12 178°; C11-C12-C13-C14 -2°", "delta_e_ev": 0.055}
{"conformer": "3", "shape": "C10-C1-C2-C3 47°; C2-C3-C4-C5 39°; C1-C10-C11-C12 -169°; C11-C12-C13-C14 -177°", "delta_e_ev": 0.116}
{"conformer": "4", "shape": "C10-C1-C2-C3 -168°; C2-C3-C4-C5 34°; C1-C10-C11-C12 34°; C11-C12-C13-C14 -179°", "delta_e_ev": 0.120}
{"conformer": "5", "shape": "C10-C1-C2-C3 -176°; C2-C3-C4-C5 136°; C1-C10-C11-C12 41°; C11-C12-C13-C14 -177°", "delta_e_ev": 0.189}

### C(/C=C\c1ccco1)=C/C=C/c1ccccc1

{"conformer": "1", "shape": "C9-C1-C2-C3 180°; C2-C3-C4-C5 -180°; C1-C9-C10-C11 -180°; C10-C11-C12-C13 -180°", "delta_e_ev": 0.000}
{"conformer": "2", "shape": "C9-C1-C2-C3 -172°; C2-C3-C4-C5 21°; C1-C9-C10-C11 -178°; C10-C11-C12-C13 10°", "delta_e_ev": 0.036}
{"conformer": "3", "shape": "C9-C1-C2-C3 -171°; C2-C3-C4-C5 -177°; C1-C9-C10-C11 38°; C10-C11-C12-C13 12°", "delta_e_ev": 0.141}
{"conformer": "4", "shape": "C9-C1-C2-C3 173°; C2-C3-C4-C5 177°; C1-C9-C10-C11 -37°; C10-C11-C12-C13 166°", "delta_e_ev": 0.141}

### C(/C=C\c1ccco1)=C/C=C/c1ccncc1

{"conformer": "1", "shape": "C9-C1-C2-C3 180°; C2-C3-C4-C5 180°; C1-C9-C10-C11 -180°; C10-C11-C12-C13 180°", "delta_e_ev": 0.000}
{"conformer": "2", "shape": "C9-C1-C2-C3 -169°; C2-C3-C4-C5 23°; C1-C9-C10-C11 -179°; C10-C11-C12-C13 -3°", "delta_e_ev": 0.040}
{"conformer": "3", "shape": "C9-C1-C2-C3 50°; C2-C3-C4-C5 11°; C1-C9-C10-C11 -173°; C10-C11-C12-C13 162°", "delta_e_ev": 0.128}
{"conformer": "4", "shape": "C9-C1-C2-C3 -172°; C2-C3-C4-C5 -176°; C1-C9-C10-C11 37°; C10-C11-C12-C13 -165°", "delta_e_ev": 0.142}

### C(/C=C\c1ccncc1)=C/C=C/c1ccco1

{"conformer": "1", "shape": "C10-C1-C2-C3 174°; C2-C3-C4-C5 -39°; C1-C10-C11-C12 179°; C11-C12-C13-C14 180°", "delta_e_ev": 0.000}
{"conformer": "2", "shape": "C10-C1-C2-C3 172°; C2-C3-C4-C5 -38°; C1-C10-C11-C12 179°; C11-C12-C13-C14 -2°", "delta_e_ev": 0.058}
{"conformer": "3", "shape": "C10-C1-C2-C3 47°; C2-C3-C4-C5 39°; C1-C10-C11-C12 -169°; C11-C12-C13-C14 -177°", "delta_e_ev": 0.114}
{"conformer": "4", "shape": "C10-C1-C2-C3 -167°; C2-C3-C4-C5 34°; C1-C10-C11-C12 34°; C11-C12-C13-C14 -177°", "delta_e_ev": 0.118}